Computed conformers (isolated molecules, atoms numbered as in the SMILES, hydrogens last, ±0.004 eV)

**CC(=O)O/C=C\OCOc1ccccc1**

conformer: shape | ΔE (eV)
1: C1-C2-O4-C5 179°; C2-O4-C5-C6 180°; C5-C6-O7-C8 169°; C6-O7-C8-O9 -65°; O7-C8-O9-C10 -74° | 0.000
2: C1-C2-O4-C5 180°; C2-O4-C5-C6 180°; C5-C6-O7-C8 175°; C6-O7-C8-O9 -66°; O7-C8-O9-C10 -73° | 0.000
3: C1-C2-O4-C5 -179°; C2-O4-C5-C6 -177°; C5-C6-O7-C8 -176°; C6-O7-C8-O9 -63°; O7-C8-O9-C10 -73° | 0.003
4: C1-C2-O4-C5 -180°; C2-O4-C5-C6 179°; C5-C6-O7-C8 -166°; C6-O7-C8-O9 -62°; O7-C8-O9-C10 -74° | 0.005
5: C1-C2-O4-C5 -179°; C2-O4-C5-C6 164°; C5-C6-O7-C8 -11°; C6-O7-C8-O9 -65°; O7-C8-O9-C10 -74° | 0.059

**CC(=O)O/C=C\OCc1ccc(C(F)(F)F)cc1**

1: C1-C2-O4-C5 -176°; C2-O4-C5-C6 165°; C5-C6-O7-C8 5°; C6-O7-C8-C9 -77°; O7-C8-C9-C10 170° | 0.000
2: C1-C2-O4-C5 -179°; C2-O4-C5-C6 177°; C5-C6-O7-C8 152°; C6-O7-C8-C9 -72°; O7-C8-C9-C10 -23° | 0.005
3: C1-C2-O4-C5 -179°; C2-O4-C5-C6 176°; C5-C6-O7-C8 154°; C6-O7-C8-C9 -72°; O7-C8-C9-C10 -25° | 0.006
4: C1-C2-O4-C5 -180°; C2-O4-C5-C6 -177°; C5-C6-O7-C8 -161°; C6-O7-C8-C9 72°; O7-C8-C9-C10 -156° | 0.007
5: C1-C2-O4-C5 180°; C2-O4-C5-C6 -179°; C5-C6-O7-C8 169°; C6-O7-C8-C9 177°; O7-C8-C9-C10 -7° | 0.035

**CC(=O)O/C=C/OCc1ccc(Cl)cc1**

1: C1-C2-O4-C5 -180°; C2-O4-C5-C6 176°; C5-C6-O7-C8 2°; C6-O7-C8-C9 -73°; O7-C8-C9-C10 142° | 0.000
2: C1-C2-O4-C5 180°; C2-O4-C5-C6 -177°; C5-C6-O7-C8 0°; C6-O7-C8-C9 179°; O7-C8-C9-C10 -57° | 0.007
3: C1-C2-O4-C5 -178°; C2-O4-C5-C6 179°; C5-C6-O7-C8 155°; C6-O7-C8-C9 -67°; O7-C8-C9-C10 -37° | 0.068
4: C1-C2-O4-C5 179°; C2-O4-C5-C6 177°; C5-C6-O7-C8 -159°; C6-O7-C8-C9 -68°; O7-C8-C9-C10 -42° | 0.075